**Calculated reaction thermochemistry (gas phase, 298.15 K, ±0.03 eV)**

reaction	heat of reaction (eV)
CSc1cccnc1N + chlorine, ClCl → CSc1c(Cl)ccnc1N + hydrogen chloride, Cl	-1.225
CSc1cccnc1N + chlorine, ClCl → CSc1cc(Cl)cnc1N + hydrogen chloride, Cl	-1.213
CSc1cccnc1N + chlorine, ClCl → Nc1ncccc1SCCl + hydrogen chloride, Cl	-1.172
CSc1cccnc1N + nitric acid, O[N+](=O)[O-] → CSc1ccc([N+](=O)[O-])nc1N + water, O	-1.265